Reaction energies, computed (gas phase, 298.15 K, from a machine-learned potential, ±0.8 kcal/mol):

reaction	type	heat of reaction (kcal/mol)	ΔG (kcal/mol)
O=NOCC(=O)Cc1ccccc1 + chlorine (ClCl) → O=NOCC(=O)Cc1ccccc1Cl + hydrogen chloride (Cl)	chlorination of the aromatic ring	-29.3	-28.2